# Isomers (calculated, isolated molecules, 298.15 K, from a machine-learned potential, ±0.9 kJ/mol)

## C4H4N4O2S

| isomer | enthalpy above the lowest of these (kJ/mol) |
| --- | --- |
| O/N=C\O/N=C\c1cnsn1 | 0 |
| O/N=C\O/N=C/c1cnsn1 | 3 |
| O/N=C/O/N=C/c1cnsn1 | 11 |
| O/N=C/O/N=C\c1cnsn1 | 13 |

## C14H18O3

| isomer | enthalpy above the lowest of these (kJ/mol) |
| --- | --- |
| CC(C)(C)[C@H]1COC(=O)[C@@H]1Oc1ccccc1 | 0 |
| CC(C)(C)[C@H]1COC(=O)[C@H]1Oc1ccccc1 | 7 |

## C8H9BrSi

| isomer | enthalpy above the lowest of these (kJ/mol) |
| --- | --- |
| [SiH3]/C=C/c1cccc(Br)c1 | 0 |
| [SiH3]/C=C\c1cccc(Br)c1 | 9 |